Enthalpies of isomers (calculated, gas phase, 298.15 K)

**C9H17N (±0.2 kcal/mol)**

isomer: enthalpy above the lowest of these (kcal/mol)
N[C@H]1CCC[C@H](C2CC2)C1: 0.8
N[C@H]1CCC[C@@H](C2CC2)C1: 0.0

**C11H14O2 (±0.2 kcal/mol)**

CC(=O)C[C@H]1CC[C@@H]1c1ccco1: 0.1
CC(=O)C[C@H]1CC[C@H]1c1ccco1: 0.0

**C10H12S2 (±0.2 kcal/mol)**

CSc1cccc(/C=C\CS)c1: 1.2
CSc1cccc(/C=C/CS)c1: 0.0

**C8H12O3 (±0.2 kcal/mol)**

CC[C@H]1COC(=O)[C@H]1C(C)=O: 1.8
CC[C@H]1COC(=O)[C@@H]1C(C)=O: 0.0

**C14H19N3S2 (±0.3 kcal/mol)**

CSc1cc(/C(=C/c2cnc[nH]2)C(C)(C)C)c(N)s1: 10.6
CSc1cc(/C(=C\c2cnc[nH]2)C(C)(C)C)c(N)s1: 0.0

**C2H4ClNO (±0.2 kcal/mol)**

O=NCCCl: 55.2
C[C@H](Cl)N=O: 53.3
O/N=C/CCl: 40.2
OC/N=C\Cl: 16.5
N=C(Cl)CO: 8.8
N=C(O)CCl: 0.0

**C4H6ClF3OS (±0.5 kcal/mol)**

FC(F)(F)OCSCCCl: 0.2
CS[C@H](Cl)COC(F)(F)F: 0.0

**C9H14ClN (±0.2 kcal/mol)**

CN(C)/C=C/C=C\C=C/CCl: 2.6
CN(C)/C=C/C=C/C=C\CCl: 1.3
CN(C)/C=C/C=C\C=C\CCl: 1.2
CN(C)/C=C/C=C/C=C/CCl: 0.0